One bond to hydrogen stretched or pressed: computed positions (Å) and forces (eV/Å, ±0.009); atoms in the order of the SMILES, hydrogens last

molecule,bond,relaxed length (Å),length (Å),"force on H, away from its neighbour (eV/Å)",energy above the relaxed shape (eV)
C/C=C\OOC,C1–H8,1.090,0.959,6.389,0.367
CS(=O)(=O)[C@H](CN)COc1ccccc1,N7–H23,1.012,1.215,-4.713,0.591
CN(C)[C@H]1CC[C@@H]1C=O,C1–H12,1.101,1.322,-3.554,0.485

C/C=C\OOC

atom,x (Å),y (Å),z (Å),Fx (eV/Å),Fy (eV/Å),Fz (eV/Å)
C1,1.178,-1.579,-0.700,-5.652,-1.427,1.653
C2,0.197,-0.700,-1.406,-0.096,-0.025,0.039
C3,-0.825,-0.075,-0.825,-0.021,0.025,-0.025
O4,-1.103,-0.265,0.505,-0.007,-0.011,0.003
O5,-1.572,1.012,1.028,0.000,-0.003,-0.005
C6,-0.432,1.636,1.589,-0.022,-0.002,0.000
H7,1.019,-2.627,-0.955,-0.112,-0.037,0.034
H8,2.075,-1.358,-0.956,5.971,1.492,-1.716
H9,1.084,-1.480,0.378,-0.090,-0.032,0.015
H10,0.282,-0.585,-2.478,0.005,0.003,-0.009
H11,-1.531,0.556,-1.346,0.004,0.011,0.006
H12,-0.801,2.583,1.977,0.005,0.006,0.005
H13,0.327,1.820,0.828,0.011,-0.005,-0.009
H14,-0.021,1.033,2.396,0.006,0.003,0.006

CS(=O)(=O)[C@H](CN)COc1ccccc1

atom,x (Å),y (Å),z (Å),Fx (eV/Å),Fy (eV/Å),Fz (eV/Å)
C1,2.576,1.318,0.557,-0.020,-0.015,0.004
S2,1.565,2.255,-0.543,0.007,-0.013,-0.017
O3,2.199,2.245,-1.832,-0.001,-0.001,-0.006
O4,1.250,3.508,0.086,-0.008,0.025,0.012
C5,0.043,1.325,-0.694,-0.001,-0.020,-0.006
C6,-0.843,2.039,-1.719,0.174,-0.117,-0.204
N7,-1.900,1.116,-2.136,1.570,-2.976,-2.659
C8,-0.690,1.188,0.634,0.000,-0.010,-0.002
O9,-0.108,0.228,1.501,-0.004,0.035,0.000
C10,-0.288,-1.093,1.201,0.007,-0.041,-0.001
C11,0.428,-1.986,2.000,-0.020,-0.036,-0.016
C12,0.306,-3.351,1.791,-0.008,0.027,-0.002
C13,-0.524,-3.839,0.784,0.045,-0.001,0.042
C14,-1.228,-2.944,-0.006,-0.042,0.013,-0.043
C15,-1.119,-1.567,0.190,-0.011,0.001,-0.015
H16,2.726,0.325,0.140,0.000,0.002,0.006
H17,2.103,1.268,1.531,0.006,-0.003,-0.003
H18,3.519,1.858,0.601,0.017,0.011,0.000
H19,0.334,0.346,-1.083,-0.016,0.018,-0.006
H20,-0.229,2.406,-2.543,-0.007,0.026,0.045
H21,-1.302,2.904,-1.240,-0.072,0.005,0.007
H22,-2.650,1.627,-2.580,0.040,-0.070,-0.269
H23,-1.468,0.346,-2.970,-1.684,3.130,3.101
H24,-0.644,2.134,1.171,-0.007,0.001,0.006
H25,-1.735,0.949,0.430,0.005,0.001,0.005
H26,1.061,-1.590,2.781,0.012,0.003,0.012
H27,0.861,-4.035,2.418,-0.005,0.001,-0.008
H28,-0.617,-4.903,0.621,-0.003,-0.013,-0.002
H29,-1.877,-3.310,-0.791,0.021,0.015,0.026
H30,-1.677,-0.893,-0.443,0.002,0.002,-0.006

CN(C)[C@H]1CC[C@@H]1C=O

atom,x (Å),y (Å),z (Å),Fx (eV/Å),Fy (eV/Å),Fz (eV/Å)
C1,-1.750,-0.517,-1.565,-1.897,-0.109,2.059
N2,-0.673,0.311,-1.050,-0.516,-0.255,0.023
C3,-1.173,1.636,-0.724,0.043,0.094,-0.006
C4,-0.087,-0.312,0.114,0.068,-0.006,0.055
C5,0.673,-1.633,-0.106,-0.013,-0.012,0.047
C6,1.749,-1.138,0.885,-0.020,-0.016,0.009
C7,1.213,0.305,0.651,-0.015,-0.019,-0.012
C8,1.178,1.191,1.853,-0.025,0.026,0.009
O9,0.171,1.522,2.434,0.025,-0.014,-0.012
H10,-2.157,-0.064,-2.468,-0.173,0.020,0.150
H11,-1.369,-1.504,-1.818,-0.136,-0.050,0.169
H12,-2.732,-0.659,-0.692,2.629,0.366,-2.363
H13,-1.952,1.611,0.050,0.002,-0.050,-0.008
H14,-1.585,2.096,-1.621,-0.003,-0.003,-0.006
H15,-0.359,2.262,-0.360,-0.001,-0.012,-0.015
H16,-0.812,-0.407,0.939,-0.015,0.012,-0.052
H17,1.062,-1.668,-1.122,0.008,-0.005,-0.021
H18,0.161,-2.563,0.129,0.004,0.020,-0.008
H19,1.546,-1.471,1.902,0.005,0.007,-0.023
H20,2.790,-1.331,0.643,0.014,0.002,-0.002
H21,1.774,0.785,-0.153,0.012,0.011,-0.001
H22,2.166,1.523,2.223,0.002,-0.007,0.003